## Reaction enthalpies from bond strengths, calculated (gas phase, 298.15 K, bond dissociation enthalpies in kcal/mol, ±0.6 kcal/mol)

CC(=O)CNS(=O)(=O)c1cccc(C)c1 + Cl (hydrogen chloride) -> Cc1cccc(S(=O)(=O)NCCl)c1 + CC=O (acetaldehyde)
Broken: C-C in CC(=O)CNS(=O)(=O)c1cccc(C)c1 80.2, Cl-H in Cl (hydrogen chloride) 103.0
Formed: C-Cl in Cc1cccc(S(=O)(=O)NCCl)c1 80.5, C-H in CC=O (acetaldehyde) 89.1
ΔH = 183.2 - 169.6 = 13.6 kcal/mol

CC(C)c1cccc(-c2ccccc2)n1 + N (ammonia) -> Nc1ccccc1 (aniline) + CC(C)c1ccccn1 (2-isopropylpyridine)
Broken: C-C in CC(C)c1cccc(-c2ccccc2)n1 113.8, N-H in N (ammonia) 107.2
Formed: C-N in Nc1ccccc1 (aniline) 103.9, C-H in CC(C)c1ccccn1 (2-isopropylpyridine) 106.8
ΔH = 221.0 - 210.7 = 10.3 kcal/mol

C#Cc1ccc(C(C)C)nc1 + F (hydrogen fluoride) -> C#CF (fluoroacetylene) + CC(C)c1ccccn1 (2-isopropylpyridine)
Broken: C-C in C#Cc1ccc(C(C)C)nc1 140.4, F-H in F (hydrogen fluoride) 136.3
Formed: C-F in C#CF (fluoroacetylene) 129.6, C-H in CC(C)c1ccccn1 (2-isopropylpyridine) 113.5
ΔH = 276.7 - 243.1 = 33.6 kcal/mol